Electron affinities of radicals (computed, gas phase, 298.15 K, ±0.6 kcal/mol):

| radical | anion | electron affinity (kcal/mol) |
| --- | --- | --- |
| C=CC[C](C)C(=O)OC | C=CC[C-](C)C(=O)OC | 34.8 |
| [NH]C(=O)c1cccc(C(=O)CBr)c1 | [NH-]C(=O)c1cccc(C(=O)CBr)c1 | 78.2 |
| NC(=O)c1cccc(C(=O)[CH]Br)c1 | NC(=O)c1cccc(C(=O)[CH-]Br)c1 | 60.8 |